# Bond dissociation enthalpies, calculated (gas phase, 298.15 K, some bonds left out, ±0.019 eV)

## O=C(O)CC(Br)CO

bond: radicals formed; bond dissociation enthalpy (eV)
C-O: O=[C]CC(Br)CO + hydroxyl radical, [OH]; 4.730
C-C: O=[C]O + [CH2]C(Br)CO; 3.886
C-C: [CH2]C(=O)O + OC[CH]Br; 3.743
C-Br: O=C(O)C[CH]CO + bromine atom, [Br]; 3.042
C-C: O=C(O)C[CH]Br + [CH2]O; 3.802
C-O: [CH2]C(Br)CC(=O)O + hydroxyl radical, [OH]; 4.055
O-H: [O]C(=O)CC(Br)CO + hydrogen atom, [H]; 4.791
C-H: O=C(O)[CH]C(Br)CO + hydrogen atom, [H]; 4.046
C-H: O=C(O)C[C](Br)CO + hydrogen atom, [H]; 4.239
C-H: O=C(O)CC(Br)[CH]O + hydrogen atom, [H]; 4.034
O-H: [O]CC(Br)CC(=O)O + hydrogen atom, [H]; 4.616

## N#CC(N)(O)CC=O

C-C: [C]#N + N[C](O)CC=O; 4.755
C-N: N#C[C](O)CC=O + amino radical, [NH2]; 3.411
C-O: N#C[C](N)CC=O + hydroxyl radical, [OH]; 3.561
C-C: N#C[C](N)O + [CH2]C=O; 3.077
C-C: [CH2]C(N)(O)C#N + formyl radical, [CH]=O; 3.740
N-H: N#CC([NH])(O)CC=O + hydrogen atom, [H]; 4.553
O-H: N#CC(N)([O])CC=O + hydrogen atom, [H]; 4.788
C-H: N#CC(N)(O)[CH]C=O + hydrogen atom, [H]; 4.119
C-H: N#CC(N)(O)C[C]=O + hydrogen atom, [H]; 3.953

## C=CNC(S)C=C

C-N: vinyl radical, [CH]=C + C=CC([NH])S; 4.290
C-N: C=C[NH] + C=C[CH]S; 2.390
C-S: C=C[CH]NC=C + sulfanyl radical, [SH]; 2.329
C-C: C=CN[CH]S + vinyl radical, [CH]=C; 3.892
C-H: [CH]=CNC(S)C=C + hydrogen atom, [H]; 4.963
C-H: C=[C]NC(S)C=C + hydrogen atom, [H]; 4.685
N-H: C=C[N]C(S)C=C + hydrogen atom, [H]; 3.766
C-H: C=CN[C](S)C=C + hydrogen atom, [H]; 3.479
S-H: C=CNC([S])C=C + hydrogen atom, [H]; 3.812
C-H: C=[C]C(S)NC=C + hydrogen atom, [H]; 4.756
C-H: [CH]=CC(S)NC=C + hydrogen atom, [H]; 4.829

## OCn1ccnn1

C-O: hydroxyl radical, [OH] + [CH2]n1ccnn1; 3.977
C-N: [CH2]O + C1=CN=N[N]1; 4.134
O-H: [O]Cn1ccnn1 + hydrogen atom, [H]; 4.660
C-H: O[CH]n1ccnn1 + hydrogen atom, [H]; 4.010
C-H: OCn1[c]cnn1 + hydrogen atom, [H]; 5.265
C-H: OCn1c[c]nn1 + hydrogen atom, [H]; 5.189

## CN(CCO)C(=O)CN

C-N: methyl radical, [CH3] + NCC(=O)[N]CCO; 3.833
C-N: C[N]C(=O)CN + [CH2]CO; 3.964
C-C: [CH2]N(C)C(=O)CN + [CH2]O; 3.483
C-O: [CH2]CN(C)C(=O)CN + hydroxyl radical, [OH]; 4.190
C-N: C[N]CCO + NC[C]=O; 3.893
C-C: CN([C]=O)CCO + [CH2]N; 3.469
C-N: [CH2]C(=O)N(C)CCO + amino radical, [NH2]; 3.592
C-H: [CH2]N(CCO)C(=O)CN + hydrogen atom, [H]; 3.998
C-H: CN([CH]CO)C(=O)CN + hydrogen atom, [H]; 4.134
C-H: CN(C[CH]O)C(=O)CN + hydrogen atom, [H]; 4.000
O-H: CN(CC[O])C(=O)CN + hydrogen atom, [H]; 4.580
C-H: CN(CCO)C(=O)[CH]N + hydrogen atom, [H]; 3.484
N-H: CN(CCO)C(=O)C[NH] + hydrogen atom, [H]; 4.337

## NCNCS

C-N: amino radical, [NH2] + [CH2]NCS; 3.505
C-N: [CH2]N + [NH]CS; 3.428
C-N: [NH]CN + [CH2]S; 3.358
C-S: [CH2]NCN + sulfanyl radical, [SH]; 2.986
N-H: [NH]CNCS + hydrogen atom, [H]; 4.382
C-H: N[CH]NCS + hydrogen atom, [H]; 3.958
N-H: NC[N]CS + hydrogen atom, [H]; 4.132
C-H: NCN[CH]S + hydrogen atom, [H]; 3.931
S-H: NCNC[S] + hydrogen atom, [H]; 3.775

## C=CC[SiH2]CC=C

C-C: vinyl radical, [CH]=C + [CH2][SiH2]CC=C; 4.306
C-Si: allyl radical, [CH2]C=C + C=CC[SiH2]; 3.261
C-H: [CH]=CC[SiH2]CC=C + hydrogen atom, [H]; 4.825
C-H: C=[C]C[SiH2]CC=C + hydrogen atom, [H]; 4.636
C-H: C=C[CH][SiH2]CC=C + hydrogen atom, [H]; 3.772
Si-H: C=CC[SiH]CC=C + hydrogen atom, [H]; 4.035

## CSCC(=O)NO

C-S: methyl radical, [CH3] + O=C(C[S])NO; 3.238
C-S: C[S] + [CH2]C(=O)NO; 3.014
C-N: CSC[C]=O + [NH]O; 3.428
N-O: CSCC([NH])=O + hydroxyl radical, [OH]; 3.079
C-H: [CH2]SCC(=O)NO + hydrogen atom, [H]; 4.112
C-H: CS[CH]C(=O)NO + hydrogen atom, [H]; 3.824
N-H: CSCC(=O)[N]O + hydrogen atom, [H]; 3.733
O-H: CSCC(=O)N[O] + hydrogen atom, [H]; 3.447